Calculated molecules in contact (isolated molecules, best geometry found, against the relaxed molecules far apart, machine-learned potential, ±0.004 eV):

pair: interaction energy (eV)
C[O-] with CS(C)(=O)=O: -1.278
NCC[SiH3] with c1ccncc1: -0.242
[OH-] with COC: -0.613
O=C(Br)CO with Clc1ccccc1: -0.279
CC/C=C/CBr with CC(N)=O: -0.255
O=C=NCO with CC(C)=O: -0.280

16
C[O-] and CS(C)(=O)=O, interaction energy -1.278 eV
C -0.8150 2.0766 -0.8038
O -0.5233 1.7766 0.4885
H -1.6283 1.4482 -1.2500
H 0.0458 1.9514 -1.5107
H -1.1546 3.1236 -0.9648
C 1.5437 -0.2377 0.0460
S 0.6385 -1.5968 0.7002
C -1.0256 -1.1069 0.4062
O 0.9362 -2.7937 -0.0576
O 0.8535 -1.6439 2.1264
H 1.5838 -0.3481 -1.0351
H 2.5398 -0.2948 0.4787
H 0.9803 0.6801 0.3316
H -1.0759 -0.0190 0.6331
H -1.6464 -1.7231 1.0525
H -1.2525 -1.2924 -0.6411

24
NCC[SiH3] and c1ccncc1, interaction energy -0.242 eV
N 1.6200 0.5142 -1.6522
C 0.5993 0.3651 -2.6881
C -0.7686 0.6668 -2.0862
Si -0.8055 2.3431 -1.2455
H 2.5453 0.4154 -2.0475
H 1.5055 -0.2245 -0.9640
H 0.8124 1.0867 -3.4787
H 0.5956 -0.6289 -3.1506
H -1.5393 0.6336 -2.8593
H -1.0251 -0.1021 -1.3523
H -0.2506 2.3273 0.1208
H -2.2118 2.7962 -1.1334
H -0.0724 3.3366 -2.0574
C -0.6347 -1.2468 3.2952
C -0.7152 -2.3373 2.4390
C -0.0608 -2.2699 1.2156
N 0.6436 -1.2084 0.8126
C 0.7126 -0.1657 1.6459
C 0.0959 -0.1383 2.8911
H -1.1322 -1.2606 4.2544
H -1.2731 -3.2220 2.7078
H -0.1036 -3.1016 0.5244
H 1.2769 0.6861 1.2888
H 0.1861 0.7350 3.5198

11
[OH-] and COC, interaction energy -0.613 eV
O -0.4158 2.0995 0.5376
H -0.4763 3.0005 0.8683
C 0.8618 -0.2384 -0.9664
O 0.6437 -1.2014 0.0536
C -0.6024 -0.9489 0.6852
H 1.8942 -0.3556 -1.2983
H 0.1966 -0.4331 -1.8202
H 0.6705 0.7760 -0.5918
H -0.6461 -1.5889 1.5672
H -1.4295 -1.2224 0.0142
H -0.6967 0.1125 0.9507